Car cut from copper, Cu44, computed:

Root-mean-square spreads of the atoms along three axes (Å): as cut 3.7 × 2.8 × 2.2, relaxed 2.3 × 2.2 × 1.9

Energy released: 24.2 eV, error not measured

Fish cut from calcium oxide, Ca19O19, heated, 1.5 ps at each temperature:

temperature (K)  bonds left from before heating  pieces  outcome
300              99%                             1       bends but holds
700              99%                             1       bends but holds
1100             96%                             1       bends but holds
1600             93%                             1       bends but holds
2200             71%                             1       rearranges

Relaxed (Å):
Ca -8.66 -3.83 0.60
O -9.23 -1.77 0.82
O -8.41 -3.46 -1.50
Ca -6.26 -3.00 -1.29
O -6.55 -3.32 0.97
Ca -8.99 -1.40 -1.28
O -6.89 -0.81 -0.97
Ca -7.17 -1.12 1.29
O -4.13 -2.39 -0.88
Ca -4.39 -2.79 1.35
Ca -4.74 -0.21 -0.65
O -5.00 -0.61 1.58
Ca -1.97 -1.87 -0.58
O -2.23 -2.17 1.66
O -2.56 0.30 -0.25
Ca -2.88 -0.01 1.98
O 0.17 -1.31 -0.23
Ca -0.08 -1.66 2.06
O 1.40 -1.55 3.90
Ca -0.40 0.87 0.10
O -0.74 0.56 2.33
Ca 1.09 0.76 3.50
O 2.36 2.42 2.81
O 3.92 0.34 -0.44
Ca 2.37 -1.34 -0.12
O 2.12 -0.54 1.97
Ca 3.02 2.02 -1.40
O 1.23 2.39 -0.34
Ca 3.79 1.00 1.82
Ca 1.64 3.65 1.31
O 3.88 -2.76 0.65
Ca 3.53 -2.10 2.93
Ca 5.53 -1.21 0.30
O 5.24 -0.53 2.45
Ca 5.40 -4.18 1.35
O 5.21 -3.50 3.36
O 6.94 -2.70 1.07
Ca 6.72 -2.02 3.10

Heart cut from lithium fluoride, Li18F18, heated, 1.5 ps at each temperature:

temperature (K),bonds left from before heating,pieces,outcome
300,100%,1,bends but holds
700,81%,1,rearranges
1100,86%,1,bends but holds
1600,50%,1,loses its order
2200,31%,1,loses its order